Reaction thermochemistry (computed, gas phase, 298.15 K, ±2 to 4 kJ/mol):

reaction,type,ΔH (kJ/mol),Gibbs energy of reaction (kJ/mol),log10 K
OCc1cccc2cc(S)c3ncsc3c12 + ClCl = OC(Cl)c1cccc2cc(S)c3ncsc3c12 + Cl,chlorination of a saturated carbon,-130,-127,22.2
OCc1cccc2cc(S)c3ncsc3c12 = O=Cc1cccc2cc(S)c3ncsc3c12 + [H][H],loss of hydrogen from the alcohol,74,36,-6.4
OCc1cccc2cc(S)c3ncsc3c12 + O[N+](=O)[O-] = O=[N+]([O-])c1nc2c(S)cc3cccc(CO)c3c2s1 + O,nitration of the aromatic ring with nitric acid,-99,-94,16.4
OCc1cccc2cc(S)c3ncsc3c12 + ClCl = OCc1cccc2cc(S)c3nc(Cl)sc3c12 + Cl,chlorination of the aromatic ring,-115,-113,19.8
OCc1cccc2cc(S)c3ncsc3c12 + O[N+](=O)[O-] = O=[N+]([O-])c1cc(CO)c2c(c1)cc(S)c1ncsc12 + O,nitration of the aromatic ring with nitric acid,-123,-117,20.5
OCc1cccc2cc(S)c3ncsc3c12 + C = CO + Cc1cccc2cc(S)c3ncsc3c12,exchange of groups with methane,18,9,-1.5
OCc1cccc2cc(S)c3ncsc3c12 + ClCl = OCc1cccc2c(Cl)c(S)c3ncsc3c12 + Cl,chlorination of the aromatic ring,-118,-115,20.1
OCc1ccccc1Sc1cc[nH]n1 + ClCl = OCc1ccc(Cl)cc1Sc1cc[nH]n1 + Cl,chlorination of the aromatic ring,-122,-120,21.0
OCc1ccccc1Sc1cc[nH]n1 + ClCl = OCc1ccccc1Sc1cc(Cl)[nH]n1 + Cl,chlorination of the aromatic ring,-108,-105,18.4
OCc1ccccc1Sc1cc[nH]n1 + O[N+](=O)[O-] = O=[N+]([O-])c1cccc(CO)c1Sc1cc[nH]n1 + O,nitration of the aromatic ring with nitric acid,-108,-102,17.8
OCc1ccccc1Sc1cc[nH]n1 + OO = O=S(c1cc[nH]n1)c1ccccc1CO + O,oxidation of the sulfur atom with hydrogen peroxide,-198,-192,33.7
OCc1ccccc1Sc1cc[nH]n1 + C = CO + Cc1ccccc1Sc1cc[nH]n1,exchange of groups with methane,28,16,-2.9
OCc1ccccc1Sc1cc[nH]n1 = O=Cc1ccccc1Sc1cc[nH]n1 + [H][H],loss of hydrogen from the alcohol,76,37,-6.5
OCc1ccccc1Sc1cc[nH]n1 + ClCl = OC(Cl)c1ccccc1Sc1cc[nH]n1 + Cl,chlorination of a saturated carbon,-129,-128,22.3
OCc1ccccc1Sc1cc[nH]n1 + O[N+](=O)[O-] = O=[N+]([O-])c1cccc(Sc2cc[nH]n2)c1CO + O,nitration of the aromatic ring with nitric acid,-108,-101,17.7
OCc1ccns1 + O[N+](=O)[O-] = O=[N+]([O-])c1cc(CO)sn1 + O,nitration of the aromatic ring with nitric acid,-108,-102,17.9
OCc1ccns1 + ClCl = OC(Cl)c1ccns1 + Cl,chlorination of a saturated carbon,-134,-130,22.7
OCc1ccns1 + ClCl = OCc1sncc1Cl + Cl,chlorination of the aromatic ring,-115,-113,19.7
OCc1ccns1 + O[N+](=O)[O-] = O=[N+]([O-])c1cnsc1CO + O,nitration of the aromatic ring with nitric acid,-120,-111,19.4
OCc1ccns1 = O=Cc1ccns1 + [H][H],loss of hydrogen from the alcohol,65,31,-5.3
OCc1ccns1 + ClCl = OCc1cc(Cl)ns1 + Cl,chlorination of the aromatic ring,-121,-119,20.8
OCc1ccns1 + C = CO + Cc1ccns1,exchange of groups with methane,14,5,-0.8
OCc1cn(B(O)O)c(F)c1Cl + ClCl = OB(O)n1cc(C(O)Cl)c(Cl)c1F + Cl,chlorination of a saturated carbon,-117,-114,19.9
OCc1cn(B(O)O)c(F)c1Cl = O=Cc1cn(B(O)O)c(F)c1Cl + [H][H],loss of hydrogen from the alcohol,82,46,-8.0
OCc1cn(B(O)O)c(F)c1Cl + ClCl = OCc1c(Cl)c(F)n(B(O)O)c1Cl + Cl,chlorination of the aromatic ring,-93,-91,15.9
OCc1cn(B(O)O)c(F)c1Cl + O[N+](=O)[O-] = O=[N+]([O-])c1c(CO)c(Cl)c(F)n1B(O)O + O,nitration of the aromatic ring with nitric acid,-99,-91,15.9
OCc1cn(B(O)O)c(F)c1Cl + C = CO + Cc1cn(B(O)O)c(F)c1Cl,exchange of groups with methane,18,9,-1.6
OCc1cnc(Br)nn1 + ClCl = OC(Cl)c1cnc(Br)nn1 + Cl,chlorination of a saturated carbon,-134,-130,22.7
OCc1cnc(Br)nn1 = O=Cc1cnc(Br)nn1 + [H][H],loss of hydrogen from the alcohol,78,42,-7.4
OCc1cnc(Br)nn1 + ClCl = OCc1nnc(Br)nc1Cl + Cl,chlorination of the aromatic ring,-127,-124,21.7
OCc1cnc(Br)nn1 + O[N+](=O)[O-] = O=[N+]([O-])c1nc(Br)nnc1CO + O,nitration of the aromatic ring with nitric acid,-91,-85,14.8
OCc1cnc(Br)nn1 + C = CO + Cc1cnc(Br)nn1,exchange of groups with methane,18,7,-1.2
OCc1cnc(Br)nn1 + Cl = OCc1cnc(Cl)nn1 + Br,exchange of bromine for chlorine,1,1,-0.2
OCc1cncc(C(F)F)c1F + ClCl = OCc1cncc(C(F)(F)Cl)c1F + Cl,chlorination of a saturated carbon,-118,-114,19.9
OCc1cncc(C(F)F)c1F + O[N+](=O)[O-] = O=[N+]([O-])c1ncc(CO)c(F)c1C(F)F + O,nitration of the aromatic ring with nitric acid,-97,-91,15.9
OCc1cncc(C(F)F)c1F + ClCl = OC(Cl)c1cncc(C(F)F)c1F + Cl,chlorination of a saturated carbon,-132,-128,22.5
OCc1cncc(C(F)F)c1F + ClCl = OCc1c(Cl)ncc(C(F)F)c1F + Cl,chlorination of the aromatic ring,-126,-122,21.4
OCc1cncc(C(F)F)c1F = O=Cc1cncc(C(F)F)c1F + [H][H],loss of hydrogen from the alcohol,72,37,-6.4
OCc1cncc(C(F)F)c1F + O[N+](=O)[O-] = O=[N+]([O-])c1ncc(C(F)F)c(F)c1CO + O,nitration of the aromatic ring with nitric acid,-111,-103,18.0
OCc1cncc(C(F)F)c1F + C = Cc1cncc(CO)c1F + FCF,exchange of groups with methane,12,3,-0.6
OCc1cncc(C(F)F)c1F + C = CO + Cc1cncc(C(F)F)c1F,exchange of groups with methane,13,4,-0.7
OCc1cncn1CO = O=Cc1cncn1CO + [H][H],loss of hydrogen from the alcohol,53,17,-3.0
OCc1cncn1CO + ClCl = OCn1cncc1C(O)Cl + Cl,chlorination of a saturated carbon,-130,-128,22.5
OCc1cncn1CO + ClCl = OCc1c(Cl)ncn1CO + Cl,chlorination of the aromatic ring,-120,-118,20.7
OCc1cncn1CO + ClCl = OCc1cnc(Cl)n1CO + Cl,chlorination of the aromatic ring,-114,-112,19.7
OCc1cncn1CO + ClCl = OCc1cncn1C(O)Cl + Cl,chlorination of a saturated carbon,-130,-126,22.0
OCc1cncn1CO + O[N+](=O)[O-] = O=[N+]([O-])c1ncn(CO)c1CO + O,nitration of the aromatic ring with nitric acid,-119,-114,19.9
OCc1cncn1CO = O=Cn1cncc1CO + [H][H],loss of hydrogen from the alcohol,56,20,-3.6
OCc1cncn1CO + C = CO + Cc1cncn1CO,exchange of groups with methane,33,20,-3.6
OCc1cncnn1 + O[N+](=O)[O-] = O=[N+]([O-])c1ncnnc1CO + O,nitration of the aromatic ring with nitric acid,-96,-89,15.6
OCc1cncnn1 + ClCl = OCc1nncnc1Cl + Cl,chlorination of the aromatic ring,-129,-126,22.0
OCc1cncnn1 = O=Cc1cncnn1 + [H][H],loss of hydrogen from the alcohol,78,43,-7.5
OCc1cncnn1 + O[N+](=O)[O-] = O=[N+]([O-])c1ncc(CO)nn1 + O,nitration of the aromatic ring with nitric acid,-89,-86,15.0
OCc1cncnn1 + C = CO + Cc1cncnn1,exchange of groups with methane,20,9,-1.6
OCc1cncnn1 + ClCl = OC(Cl)c1cncnn1 + Cl,chlorination of a saturated carbon,-135,-131,23.0
OCc1cncnn1 + ClCl = OCc1cnc(Cl)nn1 + Cl,chlorination of the aromatic ring,-116,-114,20.1